**Enthalpies of homolysis (computed, isolated molecules, 298.15 K, ±0.5 kcal/mol)**

Cc1ccc(CC(O)CN)cc1

bond,radicals formed,enthalpy of homolysis (kcal/mol)
C-C,[CH2]c1ccc(C)cc1 + NC[CH]O,73.8
C-C,Cc1ccc(C[CH]O)cc1 + [CH2]N,81.6
C-N,[CH2]C(O)Cc1ccc(C)cc1 + [NH2] (amino radical),88.1
C-H,[CH2]c1ccc(CC(O)CN)cc1 + [H] (hydrogen atom),89.5
C-H,Cc1ccc([CH]C(O)CN)cc1 + [H] (hydrogen atom),90.9
C-H,Cc1ccc(CC(O)[CH]N)cc1 + [H] (hydrogen atom),92.8
C-H,Cc1ccc(C[C](O)CN)cc1 + [H] (hydrogen atom),92.9
C-O,Cc1ccc(C[CH]CN)cc1 + [OH] (hydroxyl radical),98.6
N-H,Cc1ccc(CC(O)C[NH])cc1 + [H] (hydrogen atom),100.1
C-C,[CH3] (methyl radical) + NCC(O)Cc1cc[c]cc1,103.3
C-C,Cc1cc[c]cc1 + [CH2]C(O)CN,104.2
O-H,Cc1ccc(CC([O])CN)cc1 + [H] (hydrogen atom),107.3
C-H,Cc1c[c]c(CC(O)CN)cc1 + [H] (hydrogen atom),112.4
C-H,Cc1[c]cc(CC(O)CN)cc1 + [H] (hydrogen atom),112.4

c1onc2c1CCCC2

bond,radicals formed,enthalpy of homolysis (kcal/mol)
C-H,[CH]1CCCc2nocc21 + [H] (hydrogen atom),88.3
C-H,[CH]1CCCc2conc21 + [H] (hydrogen atom),89.6
C-H,[CH]1CCc2nocc2C1 + [H] (hydrogen atom),99.2
C-H,[CH]1CCc2conc2C1 + [H] (hydrogen atom),99.2
C-H,[c]1onc2c1CCCC2 + [H] (hydrogen atom),118.0

OCCc1c[nH]nn1

bond,radicals formed,enthalpy of homolysis (kcal/mol)
C-C,[CH2]O + [CH2]c1c[nH]nn1,79.7
C-H,OC[CH]c1c[nH]nn1 + [H] (hydrogen atom),91.9
C-H,O[CH]Cc1c[nH]nn1 + [H] (hydrogen atom),94.4
C-O,[OH] (hydroxyl radical) + [CH2]Cc1c[nH]nn1,97.3
N-H,OCCC1=C[N]N=N1 + [H] (hydrogen atom),105.0
O-H,[O]CCc1c[nH]nn1 + [H] (hydrogen atom),106.8
C-C,[CH2]CO + [c]1c[nH]nn1,113.9
C-H,OCCc1[c][nH]nn1 + [H] (hydrogen atom),121.6

C=CC(N)SC=CCC#N

bond,radicals formed,enthalpy of homolysis (kcal/mol)
C-S,C=C[CH]N + N#CCC=C[S],48.2
C-N,C=C[CH]SC=CCC#N + [NH2] (amino radical),71.4
C-H,C=CC(N)SC=C[CH]C#N + [H] (hydrogen atom),77.6
C-H,C=C[C](N)SC=CCC#N + [H] (hydrogen atom),78.2
C-S,C=CC(N)[S] + [CH]=CCC#N,87.9
C-C,[CH]=C (vinyl radical) + N#CCC=CS[CH]N,91.6
C-C,[CH]=CSC(N)C=C + [CH2]C#N,93.4
N-H,C=CC([NH])SC=CCC#N + [H] (hydrogen atom),100.5
C-H,C=CC(N)S[C]=CCC#N + [H] (hydrogen atom),102.1
C-C,[CH2]C=CSC(N)C=C + [C]#N,102.6
C-H,C=CC(N)SC=[C]CC#N + [H] (hydrogen atom),108.9
C-H,C=[C]C(N)SC=CCC#N + [H] (hydrogen atom),110.4
C-H,[CH]=CC(N)SC=CCC#N + [H] (hydrogen atom),111.6